Proton affinities of NNC1CC(NS(=O)(=O)c2ccccc2)(N(O)C(N)=O)C(F)N1, computed (gas phase, 298.15 K, from a machine-learned potential, ±0.03 eV)

| ion formed | atom | proton affinity (eV) |
| --- | --- | --- |
| N[NH2+]C1CC(NS(=O)(=O)c2ccccc2)(N(O)C(N)=O)C(F)N1 | N | 9.819 |
| NC(=O)N(O)C1(NS(=O)(=O)c2ccccc2)CC(N[NH3+])NC1F | N | 9.734 |
| NNC1CC(NS(=O)(=O)c2ccccc2)(N(O)C(N)=[OH+])C(F)N1 | O | 9.646 |
| NNC1CC(NS(=O)(=O)c2ccccc2)(N(O)C(N)=O)C(F)[NH2+]1 | N | 9.440 |
| NNC1CC(NS(=O)(=[OH+])c2ccccc2)(N(O)C(N)=O)C(F)N1 | O | 8.989 |